Dissociation curves, computed (gas phase, molecules kept rigid in the shapes that they have in contact, zero with the same shapes far apart, ±0.1 kcal/mol):

**C[C@@H](O)C(O)O and N-methylacetamide (CNC(C)=O), H···O**

| distance (Å) | interaction energy (kcal/mol) |
| --- | --- |
| 1.44 | -3.3 |
| 1.64 | -8.7 |
| 1.84 | -9.9 |
| 2.04 | -9.3 |
| 2.24 | -8.1 |
| 2.54 | -6.2 |
| 2.84 | -4.6 |
| 3.34 | -2.8 |
| 3.84 | -1.8 |
| 4.84 | -0.8 |
| 5.84 | -0.4 |
| 7.84 | -0.2 |

**methylammonium (C[NH3+]) and carbon dioxide (O=C=O), H···O**

| distance (Å) | interaction energy (kcal/mol) |
| --- | --- |
| 1.47 | -3.1 |
| 1.67 | -7.6 |
| 1.87 | -8.5 |
| 2.07 | -8.0 |
| 2.27 | -7.1 |
| 2.57 | -5.6 |
| 2.87 | -4.4 |
| 3.37 | -3.1 |
| 3.87 | -2.2 |
| 4.87 | -1.3 |
| 5.87 | -0.8 |
| 7.87 | -0.4 |

**NC(N)CCl and benzene (c1ccccc1), C···C**

| distance (Å) | interaction energy (kcal/mol) |
| --- | --- |
| 3.34 | -2.6 |
| 3.54 | -4.2 |
| 3.74 | -4.6 |
| 3.94 | -4.3 |
| 4.14 | -3.9 |
| 4.44 | -3.1 |
| 4.74 | -2.4 |
| 5.24 | -1.5 |
| 5.74 | -1.0 |
| 6.74 | -0.5 |
| 7.74 | -0.2 |
| 9.74 | -0.1 |